# Geometry (calculated, gas phase, Å, at the energy minimum)

42
C14H27N
H 2.8027 1.0199 -1.5481
H 0.5856 -4.2506 2.1806
H 1.6610 0.1140 0.8175
C 0.4438 0.7793 -2.9265
H 1.4017 -1.9259 2.0047
C -1.0505 -0.7549 1.3566
N -1.2386 0.8440 -0.6054
C 0.9742 -0.1344 0.0024
C 0.7384 1.7309 -1.7607
C 0.2844 2.1843 0.7019
H -0.6348 -2.5278 3.4789
H -0.5730 -0.2764 2.2211
C -1.1027 -2.9603 2.5894
H -1.3246 0.1611 -1.3460
H -0.4059 -1.7251 -0.4251
H -2.6945 -1.4905 2.5437
H -2.1655 1.1088 1.2522
H 0.9552 1.1357 -3.8212
H 0.4124 3.8569 -1.3969
C 0.0789 3.0757 -2.0791
H -0.6207 0.7460 -3.1587
C 0.0673 -1.2779 0.4607
H -2.8150 -0.1691 0.2502
H -2.4465 -2.3464 1.0308
C -0.0173 -3.5015 1.6649
H 0.7915 -0.2368 -2.7337
H 2.5309 2.6388 -0.9006
C -1.9243 -1.8906 1.8797
H 1.5959 -0.5036 -0.8141
C -1.8840 0.2913 0.5868
H -0.4083 3.0046 0.5259
H -0.4896 -4.0040 0.8151
C 0.1906 1.1450 -0.4183
C 2.2532 1.9486 -1.6962
H -1.0050 2.9983 -2.0169
H 0.3506 3.3854 -3.0896
H 2.5916 2.3842 -2.6373
H 0.0418 1.7371 1.6647
H 1.2940 2.5830 0.7810
H -1.7502 -3.7686 2.9327
C 0.8708 -2.3717 1.1564
H 1.6345 -2.7570 0.4763

Structure: CC(C)(C)[C@]1(C)C[C@H]2CCCC[C@@H]2CN1

17
C5H10SSi
C 2.5249 2.6550 1.7700
H -2.4614 -1.4664 0.1307
H 2.6859 3.0945 0.7888
H 3.1531 1.7778 1.8997
C -0.6422 -0.6592 -0.4850
S 0.7877 2.2402 2.0038
C -1.6908 -1.4922 -0.6359
H -1.2464 0.2711 1.3856
H 0.1481 -0.6542 -1.2315
C 0.5865 1.0751 0.7263
H 1.3641 1.0603 -0.0299
C -0.4748 0.2570 0.6237
H -1.9287 -4.0523 -1.6180
H 2.7748 3.3881 2.5321
H -0.6639 -2.4828 -2.9354
H -3.0678 -2.3644 -2.8556
Si -1.8491 -2.6476 -2.0695

Structure: CS/C=C/C=C/[SiH3]

17
C5H10SSi
H 3.2631 -3.1738 -0.1771
H -2.5799 3.0194 2.4739
S 1.4683 -1.6994 0.2113
H 1.8300 -3.7065 -1.0694
C -1.5277 1.6900 0.3108
C 0.1552 -1.3874 -0.8946
H -1.5117 -0.2992 -1.5140
H 2.8162 -2.3514 -1.6814
Si -1.4002 3.0253 1.5846
H -1.3266 4.3583 0.9518
C 2.4310 -2.8437 -0.7928
H -2.3669 1.6811 -0.3808
H 0.2290 0.6712 0.8693
H -0.1827 2.7970 2.3877
H 0.0243 -2.1272 -1.6745
C -0.6217 0.6990 0.1942
C -0.6996 -0.3527 -0.7990

Structure: CS/C=C\C=C\[SiH3]